Effects of one substituent (calculated, isolated molecules, 298.15 K, ±0.02 eV)

**Bond dissociation enthalpy**

| substituent | molecule | product | bond dissociation enthalpy (eV) |
| --- | --- | --- | --- |
| trifluoromethyl | CC(=O)CC(C)CC(F)(F)F | C[C](CC(C)=O)CC(F)(F)F + [H] | 4.184 |
| formyl | CC(=O)CC(C)CC=O | C[C](CC=O)CC(C)=O + [H] | 4.182 |
| methylsulfonyl | CC(=O)CC(C)CS(C)(=O)=O | C[C](CC(C)=O)CS(C)(=O)=O + [H] | 4.163 |
| hydroxymethyl | CC(=O)CC(C)CCO | C[C](CCO)CC(C)=O + [H] | 4.149 |
| mercapto | CC(=O)CC(C)CS | C[C](CS)CC(C)=O + [H] | 4.171 |

| substituent | molecule | product | bond dissociation enthalpy (eV) |
| --- | --- | --- | --- |
| 2-thienyl | Clc1ccc(-c2cccs2)cc1 | Clc1[c]cc(-c2cccs2)cc1 + [H] | 4.949 |
| methylsulfonyl | CS(=O)(=O)c1ccc(Cl)cc1 | CS(=O)(=O)c1c[c]c(Cl)cc1 + [H] | 4.986 |
| acetyl | CC(=O)c1ccc(Cl)cc1 | CC(=O)c1c[c]c(Cl)cc1 + [H] | 4.964 |
| H | Clc1ccccc1 | Clc1[c]cccc1 + [H] | 4.963 |
| carbamoyl | NC(=O)c1ccc(Cl)cc1 | NC(=O)c1c[c]c(Cl)cc1 + [H] | 4.972 |

**Proton affinity**

| substituent | molecule | product | proton affinity (eV) |
| --- | --- | --- | --- |
| ethynyl | C#CCN(C)C(=O)CC=C | C#CCN(C)C(=[OH+])CC=C | 9.538 |
| fluoro | C=CCC(=O)N(C)CF | C=CCC(=[OH+])N(C)CF | 9.253 |
| isopropyl | C=CCC(=O)N(C)CC(C)C | C=CCC(=[OH+])N(C)CC(C)C | 9.764 |
| ethyl | C=CCC(=O)N(C)CCC | C=CCC(=[OH+])N(C)CCC | 9.715 |
| amino | C=CCC(=O)N(C)CN | C=CCC(=[OH+])N(C)CN | 9.751 |